# Calculated geometry (isolated molecules, Å, at the energy minimum)

## CO[C@]12COC[C@H]1C[C@H](C(C)=O)C2, C10H16O3

Rotational constants (GHz): 1.305, 0.684, 0.593

29
C10H16O3
C -0.003 -1.398 2.215
O 0.043 -1.348 0.803
C 0.744 -0.256 0.226
C 2.219 -0.152 0.621
O 2.521 1.229 0.520
C 1.403 1.888 1.114
C 0.177 1.156 0.583
C -0.402 1.714 -0.726
C -0.711 0.472 -1.553
C -1.996 -0.208 -1.102
C -2.284 -1.574 -1.669
O -2.757 0.323 -0.323
C 0.528 -0.388 -1.280
H -0.212 -0.420 2.654
H -0.812 -2.073 2.475
H 0.927 -1.782 2.637
H 2.374 -0.499 1.648
H 2.884 -0.698 -0.045
H 1.449 2.938 0.832
H 1.471 1.808 2.205
H -0.613 1.074 1.326
H -1.277 2.336 -0.556
H 0.358 2.304 -1.243
H -0.823 0.682 -2.620
H -1.746 -2.306 -1.065
H -1.937 -1.668 -2.697
H -3.349 -1.777 -1.606
H 1.378 0.055 -1.803
H 0.444 -1.433 -1.570

## CO[C@]12COC[C@@H]1C[C@@H](C(C)=O)C2, C10H16O3

Rotational constants (GHz): 1.476, 0.540, 0.492

29
C10H16O3
C 2.252 -0.587 -1.946
O 1.065 -0.894 -1.248
C 1.017 -0.418 0.099
C 2.070 -1.086 0.955
O 1.576 -2.421 1.148
C 0.179 -2.490 0.792
C -0.230 -1.038 0.711
C -1.349 -0.425 -0.109
C -0.843 1.057 -0.272
C -1.681 1.950 0.622
C -3.015 2.375 0.063
O -1.322 2.283 1.730
C 0.661 1.059 0.109
H 2.527 0.466 -1.843
H 2.061 -0.798 -2.994
H 3.089 -1.203 -1.612
H 2.158 -0.572 1.916
H 3.057 -1.155 0.503
H -0.336 -3.056 1.565
H 0.072 -2.994 -0.169
H -0.296 -0.643 1.730
H -2.319 -0.476 0.385
H -1.428 -0.903 -1.083
H -0.993 1.371 -1.305
H -2.845 3.147 -0.689
H -3.643 2.776 0.853
H -3.513 1.545 -0.436
H 1.253 1.655 -0.583
H 0.776 1.476 1.109

## CO[C@]12CS[C@H](S(N)(=O)=O)S[C@H]1[C@@H](N)[C@H](N(N)C(C)=O)S2, C9H18N4O4S4

Rotational constants (GHz): 0.486, 0.143, 0.132

39
C9H18N4O4S4
C 2.457 -2.160 0.837
O 1.755 -0.929 0.748
C 0.692 -0.899 -0.190
C 1.195 -1.309 -1.573
S 0.042 -0.869 -2.879
C 0.298 0.914 -2.911
S 1.579 1.264 -4.132
N 1.795 2.878 -3.947
O 0.987 1.049 -5.412
O 2.780 0.605 -3.732
S 0.777 1.682 -1.341
C 0.136 0.543 -0.103
C -1.383 0.574 0.130
N -2.175 0.601 -1.080
C -1.655 -0.642 1.039
N -1.319 -0.365 2.444
N -0.246 -0.957 3.123
C -2.248 0.350 3.152
C -1.991 0.551 4.620
O -3.233 0.798 2.582
S -0.709 -1.989 0.308
H 1.766 -2.989 1.006
H 3.049 -2.351 -0.057
H 3.124 -2.067 1.689
H 2.158 -0.840 -1.770
H 1.309 -2.391 -1.645
H -0.621 1.356 -3.291
H 1.539 3.392 -4.776
H 2.709 3.108 -3.585
H 0.595 0.948 0.803
H -1.625 1.474 0.694
H -2.143 -0.295 -1.552
H -3.137 0.802 -0.840
H -2.711 -0.901 0.991
H -0.362 -1.965 3.098
H 0.608 -0.755 2.615
H -2.757 1.220 4.998
H -1.000 0.963 4.792
H -2.036 -0.401 5.146

## CO[C@]12CS[C@H](S(N)(=O)=O)S[C@@H]1[C@H](N)[C@@H](N(N)C(C)=O)S2, C9H18N4O4S4

Rotational constants (GHz): 0.514, 0.127, 0.119

39
C9H18N4O4S4
C 0.380 2.128 2.321
O 0.214 1.627 1.005
C 0.505 0.265 0.839
C 1.900 -0.128 1.309
S 3.215 0.875 0.577
C 2.896 0.608 -1.186
S 4.026 1.688 -2.095
N 3.631 3.213 -1.691
O 3.709 1.524 -3.472
O 5.325 1.439 -1.573
S 1.221 0.971 -1.773
C 0.313 -0.090 -0.632
C -1.188 -0.083 -0.949
N -1.811 1.221 -1.112
C -1.871 -0.848 0.208
N -2.219 -2.198 -0.144
N -1.160 -2.950 -0.697
C -3.238 -2.899 0.472
C -4.276 -2.097 1.213
O -3.286 -4.111 0.386
S -0.729 -0.809 1.665
H -0.133 1.493 3.046
H -0.068 3.117 2.330
H 1.437 2.214 2.578
H 2.020 0.004 2.384
H 2.063 -1.181 1.085
H 3.188 -0.404 -1.474
H 3.801 3.416 -0.715
H 2.700 3.470 -1.990
H 0.659 -1.116 -0.763
H -1.356 -0.656 -1.859
H -1.417 1.879 -0.450
H -1.632 1.581 -2.039
H -2.777 -0.317 0.468
H -0.889 -3.647 -0.008
H -1.552 -3.479 -1.467
H -3.838 -1.602 2.080
H -5.044 -2.786 1.546
H -4.719 -1.334 0.575

## CO[C@]12CSC[C@]1(C(F)F)[C@@H](S(C)(=O)=O)C2, C9H14F2O3S2

Rotational constants (GHz): 0.716, 0.369, 0.292

30
C9H14F2O3S2
C -2.262 -2.365 -0.310
O -1.524 -1.190 -0.574
C -0.947 -0.597 0.593
C -2.054 -0.138 1.509
S -2.813 1.191 0.472
C -1.336 1.442 -0.637
C -0.242 0.671 0.084
C 0.416 1.555 1.146
F -0.466 2.172 1.967
F 1.057 2.557 0.473
C 0.861 -0.338 -0.434
S 2.616 -0.055 -0.532
C 2.805 1.192 -1.764
O 3.160 -1.279 -1.046
O 3.100 0.454 0.720
C 0.433 -1.288 0.731
H -2.352 -2.895 -1.254
H -3.262 -2.134 0.060
H -1.751 -3.010 0.410
H -2.812 -0.889 1.712
H -1.682 0.273 2.443
H -1.140 2.508 -0.711
H -1.560 1.017 -1.609
H 1.156 1.049 1.757
H 0.582 -0.759 -1.394
H 3.878 1.325 -1.881
H 2.339 2.109 -1.420
H 2.368 0.834 -2.692
H 0.463 -2.353 0.530
H 0.968 -1.059 1.650